Calculated enthalpies of homolysis of OC(c1ncon1)C1CCCCC1 (isolated molecules, 298.15 K, ±0.6 kcal/mol)

| bond | radicals formed | enthalpy of homolysis (kcal/mol) |
| --- | --- | --- |
| C-H | OC(c1n[c]on1)C1CCCCC1 + [H] | 118.1 |
| C-C | O[CH]C1CCCCC1 + [c]1ncon1 | 108.3 |
| O-H | [O]C(c1ncon1)C1CCCCC1 + [H] | 106.9 |
| C-H | OC(c1ncon1)C1CC[CH]CC1 + [H] | 99.2 |
| C-H | OC(c1ncon1)C1C[CH]CCC1 + [H] | 99.1 |
| C-H | OC(c1ncon1)C1[CH]CCCC1 + [H] | 98.5 |
| C-H | OC([C]1CCCCC1)c1ncon1 + [H] | 97.9 |
| C-O | [OH] + [CH](c1ncon1)C1CCCCC1 | 84.8 |
| C-H | O[C](c1ncon1)C1CCCCC1 + [H] | 81.8 |
| C-C | O[CH]c1ncon1 + [CH]1CCCCC1 | 74.6 |